# Reaction enthalpies from bond strengths (computed, gas phase, 298.15 K, bond dissociation enthalpies in kcal/mol, ±0.5 kcal/mol)

C#CCC(=O)N(C)CC(N)=O + F → NC(=O)CF + C#CCC(=O)NC
Broken: C-N in C#CCC(=O)N(C)CC(N)=O 88.6, F-H in F 136.3
Formed: C-F in NC(=O)CF 108.8, N-H in C#CCC(=O)NC 109.5
ΔH = 224.9 - 218.3 = 6.6 kcal/mol

C#CCC(=O)N(C)CC=O + O → CN(CC=O)C(=O)O + C#CC
Broken: C-C in C#CCC(=O)N(C)CC=O 74.4, O-H in O 118.6
Formed: C-O in CN(CC=O)C(=O)O 108.4, C-H in C#CC 91.5
ΔH = 193.0 - 199.9 = -6.9 kcal/mol

C#CCC(=O)N(C)CCC + O → C#CO + CCCN(C)C(C)=O
Broken: C-C in C#CCC(=O)N(C)CCC 120.9, O-H in O 118.6
Formed: C-O in C#CO 122.4, C-H in CCCN(C)C(C)=O 98.9
ΔH = 239.5 - 221.3 = 18.2 kcal/mol